Bond strengths (computed, gas phase, 298.15 K, ±2 kJ/mol)

CSc1c[nH]c2cc(Cc3ccccc3)ccc12

| bond | radicals formed | bond dissociation enthalpy (kJ/mol) |
| --- | --- | --- |
| C-H | CSc1[c][nH]c2cc(Cc3ccccc3)ccc12 + hydrogen atom, [H] | 489.6 |
| C-H | CSc1c[nH]c2[c]c(Cc3ccccc3)ccc12 + hydrogen atom, [H] | 474.7 |
| C-H | CSc1c[nH]c2cc(Cc3ccccc3)c[c]c12 + hydrogen atom, [H] | 474.4 |
| C-H | CSc1c[nH]c2cc(Cc3cc[c]cc3)ccc12 + hydrogen atom, [H] | 472.0 |
| C-H | CSc1c[nH]c2cc(Cc3ccccc3)[c]cc12 + hydrogen atom, [H] | 472.0 |
| C-H | CSc1c[nH]c2cc(Cc3[c]cccc3)ccc12 + hydrogen atom, [H] | 471.3 |
| C-H | CSc1c[nH]c2cc(Cc3c[c]ccc3)ccc12 + hydrogen atom, [H] | 470.5 |
| C-H | [CH2]Sc1c[nH]c2cc(Cc3ccccc3)ccc12 + hydrogen atom, [H] | 394.5 |
| C-S | C[S] + [c]1c[nH]c2cc(Cc3ccccc3)ccc12 | 393.9 |
| C-C | CSc1c[nH]c2c[c]ccc12 + benzyl radical, [CH2]c1ccccc1 | 380.7 |
| C-C | [CH2]c1ccc2c(SC)c[nH]c2c1 + phenyl radical, [c]1ccccc1 | 376.4 |
| N-H | CSC1=C[N]c2cc(Cc3ccccc3)ccc21 + hydrogen atom, [H] | 357.1 |
| C-H | CSc1c[nH]c2cc([CH]c3ccccc3)ccc12 + hydrogen atom, [H] | 344.5 |
| C-S | methyl radical, [CH3] + [S]c1c[nH]c2cc(Cc3ccccc3)ccc12 | 256.6 |

CSc1c[nH]c2cc(Cl)ccc12

| bond | radicals formed | bond dissociation enthalpy (kJ/mol) |
| --- | --- | --- |
| C-H | CSc1[c][nH]c2cc(Cl)ccc12 + hydrogen atom, [H] | 490.7 |
| C-H | CSc1c[nH]c2[c]c(Cl)ccc12 + hydrogen atom, [H] | 482.1 |
| C-H | CSc1c[nH]c2cc(Cl)[c]cc12 + hydrogen atom, [H] | 480.0 |
| C-H | CSc1c[nH]c2cc(Cl)c[c]c12 + hydrogen atom, [H] | 476.8 |
| C-Cl | CSc1c[nH]c2c[c]ccc12 + chlorine atom, [Cl] | 406.4 |
| C-H | [CH2]Sc1c[nH]c2cc(Cl)ccc12 + hydrogen atom, [H] | 395.3 |
| C-S | C[S] + Clc1ccc2[c]c[nH]c2c1 | 393.8 |
| N-H | CSC1=C[N]c2cc(Cl)ccc21 + hydrogen atom, [H] | 357.2 |
| C-S | methyl radical, [CH3] + [S]c1c[nH]c2cc(Cl)ccc12 | 259.5 |

CSc1c[nH]c2cc(F)ccc12

| bond | radicals formed | bond dissociation enthalpy (kJ/mol) |
| --- | --- | --- |
| C-F | CSc1c[nH]c2c[c]ccc12 + fluorine atom, [F] | 528.6 |
| C-H | CSc1[c][nH]c2cc(F)ccc12 + hydrogen atom, [H] | 490.0 |
| C-H | CSc1c[nH]c2[c]c(F)ccc12 + hydrogen atom, [H] | 486.0 |
| C-H | CSc1c[nH]c2cc(F)[c]cc12 + hydrogen atom, [H] | 482.9 |
| C-H | CSc1c[nH]c2cc(F)c[c]c12 + hydrogen atom, [H] | 477.3 |
| C-H | [CH2]Sc1c[nH]c2cc(F)ccc12 + hydrogen atom, [H] | 395.0 |
| C-S | C[S] + Fc1ccc2[c]c[nH]c2c1 | 393.7 |
| N-H | CSC1=C[N]c2cc(F)ccc21 + hydrogen atom, [H] | 356.2 |
| C-S | methyl radical, [CH3] + Fc1ccc2c([S])c[nH]c2c1 | 258.6 |

CSc1c[nH]c2cc(N)ccc12

| bond | radicals formed | bond dissociation enthalpy (kJ/mol) |
| --- | --- | --- |
| C-H | CSc1[c][nH]c2cc(N)ccc12 + hydrogen atom, [H] | 502.4 |
| C-H | CSc1c[nH]c2[c]c(N)ccc12 + hydrogen atom, [H] | 478.1 |
| C-H | CSc1c[nH]c2cc(N)c[c]c12 + hydrogen atom, [H] | 475.3 |
| C-H | CSc1c[nH]c2cc(N)[c]cc12 + hydrogen atom, [H] | 475.0 |
| C-N | CSc1c[nH]c2c[c]ccc12 + amino radical, [NH2] | 432.4 |
| C-H | [CH2]Sc1c[nH]c2cc(N)ccc12 + hydrogen atom, [H] | 394.3 |
| C-S | C[S] + Nc1ccc2[c]c[nH]c2c1 | 393.8 |
| N-H | CSc1c[nH]c2cc([NH])ccc12 + hydrogen atom, [H] | 367.6 |
| N-H | CSC1=C[N]c2cc(N)ccc21 + hydrogen atom, [H] | 348.2 |
| C-S | methyl radical, [CH3] + Nc1ccc2c([S])c[nH]c2c1 | 254.6 |